# Conformers (calculated, isolated molecules, atoms numbered as in the SMILES, hydrogens last, ±0.4 kJ/mol)

## CS(=O)(=O)C[C@H](N)CCN

conformer,shape,relative energy (kJ/mol)
1,C1-S2-C5-C6 -65°; S2-C5-C6-N7 -73°; C5-C6-N7-H17 168°; C5-C6-C8-C9 172°; C6-C8-C9-N10 54°; hydrogen bond N7-H···O4 2.17 Å,0.00
2,C1-S2-C5-C6 -164°; S2-C5-C6-N7 75°; C5-C6-N7-H17 177°; C5-C6-C8-C9 -73°; C6-C8-C9-N10 60°; hydrogen bond N7-H···O4 2.21 Å; hydrogen bond N10-H···O3 2.24 Å,0.49
3,C1-S2-C5-C6 -71°; S2-C5-C6-N7 -72°; C5-C6-N7-H17 53°; C5-C6-C8-C9 -55°; C6-C8-C9-N10 -48°; hydrogen bond N7-H···O3 2.21 Å,0.78
4,C1-S2-C5-C6 175°; S2-C5-C6-N7 -79°; C5-C6-N7-H17 175°; C5-C6-C8-C9 -178°; C6-C8-C9-N10 175°; hydrogen bond N7-H···O3 2.21 Å,4.37
5,C1-S2-C5-C6 172°; S2-C5-C6-N7 -80°; C5-C6-N7-H17 177°; C5-C6-C8-C9 54°; C6-C8-C9-N10 68°; hydrogen bond N7-H···O3 2.20 Å; hydrogen bond N10-H···N7 2.28 Å,4.94

## CS(=O)(=O)C[C@H](N)CCO

conformer,shape,relative energy (kJ/mol)
1,C1-S2-C5-C6 176°; S2-C5-C6-N7 -74°; C5-C6-N7-H17 -59°; C5-C6-C8-C9 -175°; C6-C8-C9-O10 -71°; hydrogen bond N7-H···O3 2.27 Å; hydrogen bond O10-H···N7 2.01 Å,0.00
2,C1-S2-C5-C6 -165°; S2-C5-C6-N7 71°; C5-C6-N7-H17 64°; C5-C6-C8-C9 -166°; C6-C8-C9-O10 -69°; hydrogen bond N7-H···O3 2.21 Å; hydrogen bond O10-H···N7 1.99 Å,5.91
3,C1-S2-C5-C6 -180°; S2-C5-C6-N7 -75°; C5-C6-N7-H17 158°; C5-C6-C8-C9 163°; C6-C8-C9-O10 -79°; hydrogen bond N7-H···O4 2.17 Å; hydrogen bond O10-H···N7 2.08 Å,7.62
4,C1-S2-C5-C6 170°; S2-C5-C6-N7 -172°; C5-C6-N7-H17 179°; C5-C6-C8-C9 54°; C6-C8-C9-O10 63°; hydrogen bond O10-H···N7 2.02 Å,8.79
5,C1-S2-C5-C6 53°; S2-C5-C6-N7 -180°; C5-C6-N7-H17 -67°; C5-C6-C8-C9 66°; C6-C8-C9-O10 -58°; hydrogen bond O10-H···O4 2.01 Å,10.11

## CS(=O)(=O)C[C@H](N)CF

conformer,shape,relative energy (kJ/mol)
1,C1-S2-C5-C6 -75°; S2-C5-C6-N7 -73°; C5-C6-N7-H16 -56°; C5-C6-C8-F9 -57°; hydrogen bond N7-H···O4 2.25 Å,0.00
2,C1-S2-C5-C6 90°; S2-C5-C6-N7 65°; C5-C6-N7-H16 71°; C5-C6-C8-F9 -49°; hydrogen bond N7-H···O4 2.17 Å,0.12
3,C1-S2-C5-C6 169°; S2-C5-C6-N7 -164°; C5-C6-N7-H16 -78°; C5-C6-C8-F9 64°,2.69
4,C1-S2-C5-C6 -68°; S2-C5-C6-N7 69°; C5-C6-N7-H16 69°; C5-C6-C8-F9 -168°,3.06
5,C1-S2-C5-C6 -92°; S2-C5-C6-N7 -176°; C5-C6-N7-H16 57°; C5-C6-C8-F9 55°,3.79